## Tautomers, calculated (isolated molecules, 298.15 K, machine-learned potential, ±1.4 kJ/mol)

tautomer A	tautomer B	ΔH (A to B) (kJ/mol)	ΔG (A to B) (kJ/mol)
OCOC(O)C=S	O=C(CS)OCO	-115.0	-115.4
OCOC(O)=CS	O=C(CS)OCO	-90.0	-91.9